# Computed bond dissociation enthalpies of N#Cc1ccc2ccc(N)cc2n1 (isolated molecules, 298.15 K, machine-learned potential, ±2 kJ/mol)

bond	radicals formed	bond dissociation enthalpy (kJ/mol)
N-H	N#Cc1ccc2ccc([NH])cc2n1 + [H] (hydrogen atom)	387
C-N	N#Cc1ccc2cc[c]cc2n1 + [NH2] (amino radical)	444
C-H	N#Cc1c[c]c2ccc(N)cc2n1 + [H] (hydrogen atom)	472
C-H	N#Cc1ccc2[c]cc(N)cc2n1 + [H] (hydrogen atom)	474
C-H	N#Cc1ccc2c[c]c(N)cc2n1 + [H] (hydrogen atom)	475
C-H	N#Cc1[c]cc2ccc(N)cc2n1 + [H] (hydrogen atom)	481
C-H	N#Cc1ccc2ccc(N)[c]c2n1 + [H] (hydrogen atom)	486
C-C	[C]#N + Nc1ccc2cc[c]nc2c1	525